Computed reaction energies (isolated molecules, 298.15 K, from a machine-learned potential, ±0.02 eV)

reaction                                                                             type                                                                ΔH (eV)  Gibbs energy of reaction (eV)
OC(Cl)N1CCCO1 + hydrogen chloride (Cl) = OCN1CCCO1 + chlorine (ClCl)                 reverse of the chlorination of a saturated carbon                   1.444    1.412
O=CN1CCCO1 + hydrogen ([H][H]) = OCN1CCCO1                                           reverse of the loss of hydrogen from the alcohol                    -0.365   0.020
OCN1CCC(Cl)O1 + hydrogen chloride (Cl) = OCN1CCCO1 + chlorine (ClCl)                 reverse of the chlorination of a saturated carbon                   1.495    1.454
C#Cc1nccc(Cl)c1N + hydrogen chloride (Cl) = C#Cc1ncccc1N + chlorine (ClCl)           reverse of the chlorination of the aromatic ring                    1.306    1.281
C#Cc1nccc([N+](=O)[O-])c1N + water (O) = C#Cc1ncccc1N + nitric acid (O[N+](=O)[O-])  reverse of the nitration of the aromatic ring with nitric acid      1.302    1.247
acetylene (C#C) + Cc1ncccc1N = C#Cc1ncccc1N + methane (C)                            reverse of the exchange of groups with methane                      -0.289   -0.284
C=Cc1ncccc1N = C#Cc1ncccc1N + hydrogen ([H][H])                                      reverse of the hydrogenation of the C#C bond to C=C                 1.767    1.386
C#Cc1ncc([N+](=O)[O-])cc1N + water (O) = C#Cc1ncccc1N + nitric acid (O[N+](=O)[O-])  reverse of the nitration of the aromatic ring with nitric acid      1.238    1.183
C#Cc1ncc(Cl)cc1N + hydrogen chloride (Cl) = C#Cc1ncccc1N + chlorine (ClCl)           reverse of the chlorination of the aromatic ring                    1.246    1.227
OCCCF + water (O) = OOCCCF + hydrogen ([H][H])                                       reverse of the reduction of the hydroperoxide with hydrogen         3.264    3.356
CCF + CCOO = OOCCCF + methane (C)                                                    reverse of the exchange of groups with methane                      -0.118   -0.025
CCCF + methyl hydroperoxide (COO) = OOCCCF + methane (C)                             reverse of the exchange of groups with methane                      -0.253   -0.162
OOC(Cl)CCF + hydrogen chloride (Cl) = OOCCCF + chlorine (ClCl)                       reverse of the chlorination of a saturated carbon                   1.436    1.402
OOCCC(F)Cl + hydrogen chloride (Cl) = OOCCCF + chlorine (ClCl)                       reverse of the chlorination of a saturated carbon                   1.352    1.322
OCCCF + dimethyl sulfoxide (CS(C)=O) = OOCCCF + dimethyl sulfide (CSC)               reverse of the oxidation of dimethyl sulfide by the hydroperoxide   1.942    1.921
O=CCCF + water (O) = OOCCCF                                                          reverse of the loss of water from the hydroperoxide                 2.481    2.951
CC1CCSC1 + methylamine (CN) = NCC1CCSC1 + methane (C)                                reverse of the exchange of groups with methane                      -0.184   -0.105
NCC1CCSC1Cl + hydrogen chloride (Cl) = NCC1CCSC1 + chlorine (ClCl)                   reverse of the chlorination of a saturated carbon                   1.347    1.303
NCC1CSCC1Cl + hydrogen chloride (Cl) = NCC1CCSC1 + chlorine (ClCl)                   reverse of the chlorination of a saturated carbon                   1.358    1.325
NCC1CCS(=O)C1 + water (O) = NCC1CCSC1 + hydrogen peroxide (OO)                       reverse of the oxidation of the sulfur atom with hydrogen peroxide  2.235    2.173
C=CCC(Br)CO + water (O) = OCCCC(Br)CO                                                reverse of the loss of water                                        -0.399   0.081
OCCCC(Cl)CO + hydrogen bromide (Br) = OCCCC(Br)CO + hydrogen chloride (Cl)           reverse of the exchange of bromine for chlorine                     -0.083   -0.094
CCCC(Br)CO + methanol (CO) = OCCCC(Br)CO + methane (C)                               reverse of the exchange of groups with methane                      -0.259   -0.170
NC(CO)CCCO + hydrogen bromide (Br) = OCCCC(Br)CO + ammonia (N)                       reverse of the exchange of bromine for amino                        -0.152   -0.221
OCC=CCCO + hydrogen bromide (Br) = OCCCC(Br)CO                                       reverse of the loss of hydrogen bromide                             -0.812   -0.383
O=CC(Br)CCCO + hydrogen ([H][H]) = OCCCC(Br)CO                                       reverse of the loss of hydrogen from the alcohol                    -0.874   -0.539
C=C(Br)CCCO + water (O) = OCCCC(Br)CO                                                reverse of the loss of water                                        -0.430   0.048
O=CCCC(Br)CO + hydrogen ([H][H]) = OCCCC(Br)CO                                       reverse of the loss of hydrogen from the alcohol                    -0.665   -0.339
CC(C)(C)C(P)Cl + hydrogen chloride (Cl) = CC(C)(C)CP + chlorine (ClCl)               reverse of the chlorination of a saturated carbon                   1.234    1.199
CC(C)(CP)CCl + hydrogen chloride (Cl) = CC(C)(C)CP + chlorine (ClCl)                 reverse of the chlorination of a saturated carbon                   1.259    1.237
ethane (CC) + CC(C)CP = CC(C)(C)CP + methane (C)                                     reverse of the exchange of groups with methane                      -0.212   -0.139